Distorted molecules: calculated positions (Å), relaxed positions (Å), forces (eV/Å, ±0.009) and work on the way back, half of force times distance (eV); atoms in the order of the SMILES, hydrogens last

**CC(=O)Nc1cccc(/C=C/C#N)c1**

{"atoms": ["C", "C", "O", "N", "C", "C", "C", "C", "C", "C", "C", "C", "N", "C", "H", "H", "H", "H", "H", "H", "H", "H", "H", "H"],
 "positions": [[0.887, 0.814, 3.977], [0.799, 0.456, 2.537], [1.809, 0.212, 1.888], [-0.421, 0.417, 1.961], [-0.808, 0.212, 0.661], [-2.171, 0.323, 0.373], [-2.637, 0.179, -0.905], [-1.779, -0.198, -1.923], [-0.386, -0.34, -1.652], [0.52, -0.7, -2.727], [1.812, -0.809, -2.638], [2.636, -1.114, -3.79], [3.223, -1.422, -4.701], [0.08, -0.115, -0.305], [-0.061, 0.468, 4.55], [1.055, 1.855, 4.139], [1.712, 0.273, 4.412], [-1.172, 0.592, 2.643], [-2.865, 0.632, 1.16], [-3.688, 0.231, -1.118], [-2.12, -0.362, -2.912], [0.023, -0.816, -3.702], [2.388, -0.644, -1.708], [1.123, -0.236, -0.084]],
 "relaxed_positions": [[0.882, 0.783, 3.998], [0.834, 0.437, 2.529], [1.838, 0.225, 1.88], [-0.433, 0.42, 2.003], [-0.823, 0.208, 0.671], [-2.187, 0.341, 0.38], [-2.648, 0.141, -0.909], [-1.757, -0.192, -1.925], [-0.397, -0.322, -1.644], [0.506, -0.666, -2.742], [1.84, -0.79, -2.657], [2.621, -1.127, -3.803], [3.264, -1.399, -4.728], [0.07, -0.125, -0.34], [-0.019, 0.487, 4.53], [1.009, 1.861, 4.1], [1.745, 0.296, 4.439], [-1.18, 0.619, 2.643], [-2.881, 0.603, 1.169], [-3.701, 0.245, -1.123], [-2.113, -0.347, -2.934], [0.04, -0.829, -3.707], [2.382, -0.639, -1.734], [1.113, -0.226, -0.096]],
 "forces": [[-2.055, -1.444, 1.456], [1.616, -0.351, -1.326], [0.051, 0.143, 0.333], [-1.642, 0.672, 2.712], [-0.652, -0.046, 0.183], [-0.487, 0.767, 0.692], [-0.205, -0.696, -0.374], [2.162, 0.048, 0.629], [-1.128, 0.421, 1.548], [-2.706, 0.353, -0.862], [3.526, -0.075, 0.325], [-2.729, 0.919, 3.576], [2.233, -0.968, -3.231], [0.39, -0.75, -2.94], [1.457, 0.794, -0.867], [-0.061, 0.739, -0.048], [0.269, -0.121, -0.006], [0.469, -0.128, -0.893], [0.263, -0.227, -0.18], [-0.276, 0.24, 0.066], [-0.371, -0.114, -0.764], [0.398, -0.095, 0.413], [-0.583, -0.152, -0.607], [0.058, 0.075, 0.162]],
 "work": [[0.043], [0.037], [0.0], [0.068], [0.006], [0.013], [0.015], [0.023], [0.016], [0.031], [0.046], [-0.009], [0.078], [0.053], [0.047], [0.005], [0.003], [-0.004], [0.0], [0.003], [0.006], [0.003], [0.009], [-0.001]]}

Sum of the work: 0.493 eV. Energy above the relaxed shape: 0.496 eV

**COC(=O)CN(C)C(=O)CC#N**

{"atoms": ["C", "O", "C", "O", "C", "N", "C", "C", "O", "C", "C", "N", "H", "H", "H", "H", "H", "H", "H", "H", "H", "H"],
 "positions": [[3.161, -0.014, 2.15], [2.676, 0.234, 0.634], [1.47, -0.165, 0.653], [0.974, -0.398, 1.6], [0.921, -0.147, -0.75], [-0.509, -0.026, -0.85], [-1.273, -1.343, -0.656], [-1.165, 1.061, -0.564], [-0.518, 2.156, -0.276], [-2.521, 1.144, -0.374], [-3.234, 0.764, -1.773], [-3.803, 0.337, -2.687], [2.779, 0.657, 2.721], [3.04, -1.097, 2.443], [4.402, 0.021, 1.951], [1.306, 0.747, -1.093], [1.405, -1.057, -1.317], [-0.694, -2.271, -1.283], [-1.049, -1.879, 0.247], [-2.258, -1.583, -1.053], [-2.848, 0.427, 0.305], [-2.832, 2.253, -0.128]],
 "relaxed_positions": [[3.293, -0.07, 2.117], [2.768, -0.033, 0.783], [1.441, -0.16, 0.706], [0.713, -0.312, 1.652], [0.983, -0.108, -0.739], [-0.455, -0.115, -0.834], [-1.109, -1.408, -0.711], [-1.062, 1.072, -0.564], [-0.439, 2.105, -0.406], [-2.588, 1.087, -0.47], [-3.247, 0.687, -1.709], [-3.759, 0.358, -2.693], [2.857, 0.728, 2.712], [3.07, -1.027, 2.582], [4.362, 0.067, 2.012], [1.38, 0.795, -1.193], [1.387, -0.97, -1.267], [-0.61, -2.11, -1.374], [-1.051, -1.781, 0.312], [-2.145, -1.35, -1.026], [-2.924, 0.435, 0.337], [-2.864, 2.108, -0.227]],
 "forces": [[6.945, -5.237, -6.6], [4.795, 0.146, 2.516], [2.688, 2.293, -9.875], [-8.159, -3.628, 10.944], [0.326, -1.955, -0.5], [-1.598, -5.543, -0.177], [3.401, -3.34, -2.758], [6.934, 6.16, 1.902], [-1.171, -2.907, -1.148], [-6.175, 2.279, -3.533], [0.562, 0.271, 2.588], [0.163, 0.208, -0.05], [-2.267, 4.123, 3.553], [-0.523, 1.495, -0.411], [-3.483, 0.598, 0.795], [0.912, 1.683, -1.349], [-1.454, 1.789, 0.811], [-0.96, 2.785, 0.69], [-0.441, 0.905, 1.361], [-0.194, 1.376, 0.259], [-0.979, -0.981, 1.318], [0.679, -2.525, -0.334]],
 "work": [[0.714], [0.389], [-0.295], [1.193], [-0.031], [0.202], [0.463], [0.391], [0.102], [0.311], [0.069], [0.006], [0.042], [0.016], [0.108], [0.142], [0.111], [0.152], [0.089], [0.153], [0.054], [0.189]]}

Sum of the work: 4.571 eV. Energy above the relaxed shape: 4.823 eV

**N#CC[C@@H](CCCO)C(=O)O**

{"atoms": ["N", "C", "C", "C", "C", "C", "C", "O", "C", "O", "O", "H", "H", "H", "H", "H", "H", "H", "H", "H", "H", "H"],
 "positions": [[-0.542, 0.949, 3.671], [-0.443, 0.208, 2.88], [-0.168, -1.016, 2.035], [-0.219, -0.516, 0.559], [0.874, 0.41, 0.193], [0.896, 1.042, -1.051], [-0.214, 1.882, -1.472], [-1.608, 1.135, -1.572], [-0.032, -1.706, -0.242], [0.784, -2.729, -0.054], [-0.624, -1.648, -1.476], [-0.85, -1.854, 2.234], [0.7, -1.431, 2.331], [-1.223, -0.258, 0.347], [1.788, -0.063, 0.732], [0.559, 1.299, 0.996], [1.123, 0.156, -1.697], [1.884, 1.757, -1.146], [-0.554, 2.615, -0.815], [-0.354, 2.385, -2.424], [-1.431, 0.319, -2.105], [-0.317, -2.429, -1.875]],
 "relaxed_positions": [[-0.631, 0.918, 3.697], [-0.421, 0.032, 2.984], [-0.153, -1.066, 2.058], [-0.229, -0.602, 0.599], [0.824, 0.484, 0.321], [0.868, 1.037, -1.1], [-0.344, 1.856, -1.512], [-1.556, 1.118, -1.542], [0.032, -1.799, -0.279], [0.779, -2.703, -0.015], [-0.654, -1.754, -1.445], [-0.875, -1.861, 2.247], [0.836, -1.473, 2.266], [-1.218, -0.21, 0.376], [1.803, 0.069, 0.575], [0.637, 1.306, 1.016], [1.025, 0.233, -1.823], [1.742, 1.687, -1.181], [-0.51, 2.661, -0.797], [-0.154, 2.314, -2.487], [-1.399, 0.301, -2.023], [-0.404, -2.549, -1.936]],
 "forces": [[-1.077, 7.146, 6.847], [1.246, -8.766, -6.676], [-3.148, 2.921, -0.685], [-0.562, -3.233, 1.256], [-0.329, 2.456, 8.908], [4.777, 0.841, -4.588], [-5.02, -1.196, -1.656], [2.058, -0.745, -0.173], [4.018, -6.044, -2.196], [-3.845, 4.783, -0.158], [-0.469, 1.599, 2.005], [-0.495, 0.769, -0.196], [3.448, -0.849, 0.604], [-0.849, 1.259, -0.216], [-0.89, 1.041, -1.866], [1.185, -1.65, -1.507], [-0.284, 1.217, -0.876], [-2.181, -1.762, 0.293], [0.242, 1.159, 1.803], [1.795, -0.216, -0.447], [-0.221, 1.098, 0.703], [0.599, -1.829, -1.18]],
 "work": [[0.026], [0.438], [-0.105], [0.167], [0.669], [0.043], [0.375], [0.057], [0.45], [0.069], [-0.047], [0.002], [0.233], [0.025], [0.209], [0.025], [0.116], [0.211], [0.048], [0.201], [0.015], [0.12]]}

Sum of the work: 3.349 eV. Energy above the relaxed shape: 3.540 eV

**CS(=O)(=O)[C@@H](NS)C(=O)O**

{"atoms": ["C", "S", "O", "O", "C", "N", "S", "C", "O", "O", "H", "H", "H", "H", "H", "H", "H"],
 "positions": [[-0.526, 0.181, 2.294], [-0.036, 0.901, 0.717], [-0.808, 2.0, 0.381], [1.583, 1.011, 0.741], [-0.183, -0.322, -0.502], [0.428, 0.159, -1.82], [-0.665, 1.154, -2.726], [0.458, -1.788, -0.282], [0.172, -2.323, 0.766], [1.244, -2.287, -1.206], [-1.529, 0.081, 1.98], [-0.013, -0.629, 2.458], [-0.358, 1.021, 2.96], [-1.399, -0.491, -0.513], [1.301, 0.728, -1.644], [-0.964, 2.111, -2.044], [1.093, -1.556, -1.861]],
 "relaxed_positions": [[-0.519, 0.212, 2.263], [0.096, 0.876, 0.756], [-0.709, 2.01, 0.398], [1.521, 1.022, 0.839], [-0.184, -0.344, -0.561], [0.379, 0.214, -1.774], [-0.655, 1.104, -2.802], [0.424, -1.709, -0.225], [0.202, -2.269, 0.813], [1.171, -2.23, -1.19], [-1.562, -0.061, 2.125], [0.077, -0.645, 2.553], [-0.431, 1.031, 2.975], [-1.261, -0.466, -0.678], [1.241, 0.713, -1.579], [-0.95, 2.132, -1.987], [1.162, -1.59, -1.925]],
 "forces": [[-1.848, 5.5, -2.646], [10.626, -2.423, 2.246], [-2.264, 2.679, -0.714], [-5.856, 0.142, 0.003], [-1.788, -2.589, -2.731], [-0.783, 1.467, 1.692], [0.88, -4.054, -3.981], [-1.183, 0.903, 3.383], [0.278, -0.151, -0.713], [-0.923, 1.568, -0.679], [-1.586, -0.685, 0.914], [2.608, -4.41, 0.954], [-0.178, -0.158, 0.269], [2.928, 0.267, -0.858], [-1.11, -0.925, 0.325], [-0.646, 3.475, 3.235], [0.847, -0.603, -0.7]],
 "work": [[0.12], [0.775], [-0.105], [0.182], [0.11], [0.098], [0.257], [0.152], [-0.017], [0.073], [0.141], [0.198], [0.008], [0.276], [0.051], [0.124], [0.062]]}

Sum of the work: 2.507 eV. Energy above the relaxed shape: 2.640 eV

**CCCSSCOC**

{"atoms": ["C", "C", "C", "S", "S", "C", "O", "C", "H", "H", "H", "H", "H", "H", "H", "H", "H", "H", "H", "H"],
 "positions": [[0.791, -1.405, -2.377], [1.347, -0.271, -1.515], [0.263, 0.862, -1.235], [0.783, 2.209, -0.252], [0.859, 1.426, 1.613], [-0.801, 1.411, 2.172], [-1.533, 0.504, 1.559], [-1.252, -0.902, 1.928], [1.509, -2.145, -2.38], [-0.084, -1.905, -1.851], [0.472, -1.073, -3.332], [2.185, 0.167, -1.912], [1.581, -0.693, -0.504], [-0.641, 0.421, -0.856], [0.047, 1.307, -2.277], [-0.621, 1.205, 3.259], [-1.091, 2.384, 1.952], [-2.104, -1.42, 1.359], [-1.291, -1.029, 2.991], [-0.388, -1.163, 1.479]],
 "relaxed_positions": [[0.784, -1.403, -2.319], [1.299, -0.249, -1.469], [0.24, 0.822, -1.294], [0.761, 2.221, -0.258], [0.984, 1.377, 1.579], [-0.727, 1.402, 2.203], [-1.595, 0.5, 1.586], [-1.305, -0.849, 1.896], [1.547, -2.17, -2.445], [-0.087, -1.869, -1.858], [0.49, -1.059, -3.311], [2.186, 0.194, -1.924], [1.599, -0.615, -0.485], [-0.68, 0.416, -0.875], [-0.004, 1.287, -2.253], [-0.638, 1.203, 3.277], [-1.129, 2.396, 2.033], [-2.071, -1.454, 1.421], [-1.332, -1.012, 2.977], [-0.322, -1.139, 1.519]],
 "forces": [[-1.999, 0.765, 2.304], [-3.314, -0.433, 2.601], [0.856, -1.32, -3.202], [0.123, 0.974, 0.53], [2.632, -0.241, -0.208], [2.141, -0.171, 1.97], [-2.275, -2.855, -0.612], [-4.559, 1.89, -1.391], [1.594, -1.609, -0.728], [0.769, 0.835, -0.648], [-0.1, 0.086, -0.956], [2.062, 0.971, -0.972], [0.17, 0.332, -0.813], [-0.428, -0.091, 0.145], [0.038, -0.389, 1.536], [-0.607, 0.418, -0.377], [-1.413, 1.601, 0.049], [1.23, 0.397, 1.306], [0.007, -0.15, 0.472], [3.075, -1.009, -1.002]],
 "work": [[0.075], [0.135], [0.111], [0.003], [0.174], [0.111], [0.068], [0.193], [0.074], [0.016], [-0.01], [0.02], [0.007], [0.007], [0.021], [0.001], [0.038], [0.054], [-0.005], [0.069]]}

Sum of the work: 1.162 eV. Energy above the relaxed shape: 1.149 eV